**Bonds broken and formed (calculated, gas phase, 298.15 K, bond dissociation enthalpies in kcal/mol, machine-learned potential, ±0.5 kcal/mol)**

CCC(C)(C)C[N+](=O)[O-] + chloromethane (CCl) → methane (C) + CC(C)(CCCl)C[N+](=O)[O-]; broken H-C in CCC(C)(C)C[N+](=O)[O-] 100.7, C-Cl in chloromethane (CCl) 83.6; formed H-C in methane (C) 104.7, C-Cl in CC(C)(CCCl)C[N+](=O)[O-] 82.7; ΔH 184.3 - 187.4 = -3.1 kcal/mol

N#CC1CCCC(C2CC2)C1 + hydrogen fluoride (F) → N#CC1CCCC(F)C1 + cyclopropane (C1CC1); broken C-C in N#CC1CCCC(C2CC2)C1 98.7, F-H in hydrogen fluoride (F) 136.3; formed C-F in N#CC1CCCC(F)C1 114.9, C-H in cyclopropane (C1CC1) 108.7; ΔH 235.0 - 223.6 = 11.4 kcal/mol

N#Cc1cccnn1 + hydrogen bromide (Br) → N#Cc1ccc(Br)nn1 + hydrogen ([H][H]); broken C-H in N#Cc1cccnn1 110.0, Br-H in hydrogen bromide (Br) 87.2; formed C-Br in N#Cc1ccc(Br)nn1 77.7, H-H in hydrogen ([H][H]) 104.1; ΔH 197.2 - 181.8 = 15.4 kcal/mol